## Electron affinities of radicals (computed, gas phase, 298.15 K, from a machine-learned potential, ±0.4 kcal/mol)

{"radical": "[CH2]C=O", "anion": "[CH2-]C=O", "electron_affinity_kcal_per_mol": 42.1}
{"radical": "[CH2]C(=O)C[SiH2]OC", "anion": "[CH2-]C(=O)C[SiH2]OC", "electron_affinity_kcal_per_mol": 46.9}
{"radical": "CO[SiH2][CH]C(C)=O", "anion": "CO[SiH2][CH-]C(C)=O", "electron_affinity_kcal_per_mol": 57.3}
{"radical": "[C]#CN1CCN=N1", "anion": "[C-]#CN1CCN=N1", "electron_affinity_kcal_per_mol": 61.6}